## Vibrations (calculated, gas phase, harmonic)

### CC[C@](C)(CNC(=O)Nc1cn(C(N)=O)cn1)Cc1ccccc1, C17H23N5O2

Frequencies (harmonic, cm-1): 6, 22, 24, 37, 54, 68, 72, 80, 97, 108, 119, 122, 178, 189, 212, 231, 261, 273, 302, 313, 322, 330, 339, 352, 390, 395, 416, 426, 454, 470, 474, 504, 526, 547, 572, 608, 613, 620, 628, 630, 689, 709, 718, 722, 728, 767, 767, 778, 787, 811, 835, 867, 869, 877, 901, 933, 942, 960, 994, 1002, 1006, 1014, 1019, 1030, 1033, 1052, 1067, 1078, 1104, 1115, 1141, 1158, 1173, 1180, 1203, 1210, 1232, 1235, 1239, 1271, 1303, 1316, 1327, 1333, 1345, 1354, 1364, 1368, 1384, 1391, 1405, 1412, 1418, 1420, 1470, 1482, 1484, 1488, 1490, 1506, 1509, 1515, 1520, 1534, 1538, 1609, 1630, 1631, 1653, 1656, 1764, 1816, 3029, 3030, 3033, 3041, 3050, 3071, 3081, 3103, 3110, 3113, 3115, 3119, 3163, 3173, 3184, 3192, 3205, 3284, 3289, 3548, 3604, 3651, 3730
Zero-point energy: 1034 kJ/mol
Entropy at 298.15 K (vibrations below 60 cm^-1 counted as 60): 676.2 J/(mol K)
Rotational constants (GHz): 0.321, 0.134, 0.104

### CC[C@](C)(CO)[C@@H]1C[C@](CCO)(N[C@H](SC)n2nnc(OC)n2)C1, C15H29N5O3S

Frequencies (harmonic, cm-1): 16, 20, 35, 38, 53, 63, 66, 78, 86, 104, 110, 121, 136, 143, 170, 177, 180, 201, 211, 219, 228, 238, 244, 252, 261, 271, 291, 320, 324, 333, 360, 372, 382, 413, 430, 447, 501, 523, 540, 558, 572, 608, 624, 696, 706, 707, 741, 754, 766, 782, 801, 825, 829, 858, 872, 912, 931, 955, 956, 968, 982, 994, 1000, 1014, 1032, 1037, 1039, 1047, 1050, 1070, 1087, 1091, 1101, 1116, 1128, 1134, 1146, 1181, 1189, 1194, 1213, 1218, 1227, 1228, 1232, 1236, 1244, 1253, 1264, 1274, 1284, 1310, 1324, 1328, 1344, 1353, 1361, 1376, 1383, 1394, 1401, 1402, 1418, 1419, 1434, 1450, 1453, 1473, 1473, 1476, 1486, 1488, 1488, 1496, 1499, 1503, 1508, 1510, 1512, 1514, 1515, 1524, 1526, 1600, 2986, 3008, 3016, 3030, 3034, 3040, 3042, 3047, 3048, 3049, 3057, 3062, 3075, 3078, 3096, 3107, 3111, 3115, 3122, 3130, 3132, 3136, 3140, 3141, 3151, 3179, 3511, 3773, 3860
Zero-point energy: 1194 kJ/mol
Entropy at 298.15 K (vibrations below 60 cm^-1 counted as 60): 741.0 J/(mol K)
Rotational constants (GHz): 0.260, 0.160, 0.117

### CC[C@](C)(CO)[C@@H]1C[C@](CCO)(N[C@@H](SC)n2nnc(OC)n2)C1, C15H29N5O3S

Frequencies (harmonic, cm-1): 24, 36, 42, 57, 63, 67, 72, 89, 108, 111, 118, 127, 138, 154, 175, 186, 194, 197, 217, 220, 230, 235, 242, 256, 269, 276, 300, 310, 323, 351, 362, 373, 386, 404, 446, 468, 487, 495, 501, 527, 546, 583, 590, 639, 697, 708, 736, 746, 769, 774, 778, 798, 822, 845, 861, 898, 921, 940, 968, 972, 981, 992, 1003, 1010, 1021, 1029, 1034, 1041, 1055, 1066, 1082, 1085, 1098, 1108, 1124, 1139, 1172, 1184, 1189, 1191, 1209, 1216, 1225, 1229, 1237, 1248, 1263, 1270, 1274, 1285, 1290, 1292, 1306, 1330, 1332, 1347, 1360, 1375, 1384, 1393, 1407, 1409, 1415, 1420, 1431, 1452, 1453, 1467, 1471, 1475, 1482, 1484, 1489, 1497, 1504, 1504, 1506, 1509, 1516, 1519, 1520, 1523, 1534, 1601, 3017, 3017, 3021, 3026, 3034, 3036, 3042, 3046, 3052, 3053, 3061, 3064, 3072, 3074, 3090, 3092, 3095, 3106, 3108, 3115, 3124, 3134, 3137, 3148, 3174, 3181, 3557, 3733, 3859
Zero-point energy: 1194 kJ/mol
Entropy at 298.15 K (vibrations below 60 cm^-1 counted as 60): 733.3 J/(mol K)
Rotational constants (GHz): 0.228, 0.199, 0.130